**Computed electron affinities of radicals (isolated molecules, 298.15 K, ±0.03 eV)**

| radical | anion | electron affinity (eV) |
| --- | --- | --- |
| CC(=O)Nc1cccc(C(=O)N[CH]S(C)(=O)=O)c1 | CC(=O)Nc1cccc(C(=O)N[CH-]S(C)(=O)=O)c1 | 2.162 |
| [CH2]C(=O)Nc1cccc(C(=O)NCS(C)(=O)=O)c1 | [CH2-]C(=O)Nc1cccc(C(=O)NCS(C)(=O)=O)c1 | 2.385 |
| [CH2]S(=O)(=O)CNC(=O)c1cccc(NC(C)=O)c1 | [CH2-]S(=O)(=O)CNC(=O)c1cccc(NC(C)=O)c1 | 2.610 |
| [CH2]S(=O)(=O)CC(=O)C=CO | [CH2-]S(=O)(=O)CC(=O)C=CO | 2.633 |
| [CH2]C(=O)OC=CC=CC(=O)O | [CH2-]C(=O)OC=CC=CC(=O)O | 2.695 |
| CC(=O)[N]c1cccc(C(=O)NCS(C)(=O)=O)c1 | CC(=O)[N-]c1cccc(C(=O)NCS(C)(=O)=O)c1 | 3.253 |
| CCc1cccc(C(=O)[CH]C(=O)O)c1 | CCc1cccc(C(=O)[CH-]C(=O)O)c1 | 3.358 |
| CS(=O)(=O)[CH]C(=O)C=CO | CS(=O)(=O)[CH-]C(=O)C=CO | 3.443 |
| CS(=O)(=O)CC(=O)C=C[O] | CS(=O)(=O)CC(=O)C=C[O-] | 3.467 |
| CC(=O)OC=CC=CC([O])=O | CC(=O)OC=CC=CC(=O)[O-] | 3.551 |
| CC(=O)Nc1cccc(C(=O)[N]CS(C)(=O)=O)c1 | CC(=O)Nc1cccc(C(=O)[N-]CS(C)(=O)=O)c1 | 3.836 |
| [O]C(=O)c1cccnc1 | O=C([O-])c1cccnc1 | 3.846 |
| CCc1cccc(C(=O)CC([O])=O)c1 | CCc1cccc(C(=O)CC(=O)[O-])c1 | 3.858 |